## Calculated bonds broken and formed (gas phase, 298.15 K, bond dissociation enthalpies in kJ/mol, from a machine-learned potential, ±2 kJ/mol)

COCCC(C)Cc1ccccc1 + [H][H] → CCOC + CCCc1ccccc1: ΔH -35.2 kJ/mol
  broken: C-C in COCCC(C)Cc1ccccc1 372.8, H-H in [H][H] 435.4
  formed: C-H in CCOC 428.9, C-H in CCCc1ccccc1 414.5

C=CC(=O)CNC(C)=O + [H][H] → C=CC(=O)CN + CC=O: ΔH 51.7 kJ/mol
  broken: N-C in C=CC(=O)CNC(C)=O 408.6, H-H in [H][H] 435.4
  formed: N-H in C=CC(=O)CN 419.4, C-H in CC=O 372.9

CCCC(=O)Nc1cccc(N(C)C)c1 + [H][H] → CC(=O)Nc1cccc(N(C)C)c1 + CC: ΔH -40.1 kJ/mol
  broken: C-C in CCCC(=O)Nc1cccc(N(C)C)c1 356.5, H-H in [H][H] 435.4
  formed: C-H in CC(=O)Nc1cccc(N(C)C)c1 409.2, C-H in CC 422.8